Bond dissociation enthalpy by substituent, calculated (gas phase, 298.15 K, machine-learned potential, ±1.9 kJ/mol):

substituent	molecule	product	bond dissociation enthalpy (kJ/mol)
H	CP(C)c1ccco1 (2-dimethylphosphinofuran)	CP(C)c1[c]cco1 + [H]	501
allyl	C=CCc1ccc(P(C)C)o1	C=CCc1c[c]c(P(C)C)o1 + [H]	500
cyanomethyl	CP(C)c1ccc(CC#N)o1	CP(C)c1[c]cc(CC#N)o1 + [H]	502
trimethylsilyl	CP(C)c1ccc([Si](C)(C)C)o1	CP(C)c1[c]cc([Si](C)(C)C)o1 + [H]	500
4-methylphenyl	Cc1ccc(-c2ccc(P(C)C)o2)cc1	Cc1ccc(-c2c[c]c(P(C)C)o2)cc1 + [H]	501